Calculated positions (Å) and forces (kcal/mol/Å, ±0.2), distorted molecules. Atoms in the order of the SMILES, hydrogens last

CS[C@H](Br)CCNC(C)=O

Energy above the relaxed shape: 5.1 kcal/mol

atom	x (Å)	y (Å)	z (Å)	Fx (kcal/mol/Å)	Fy (kcal/mol/Å)	Fz (kcal/mol/Å)
C1	-3.702	-1.089	0.177	111.9	11.7	61.3
S2	-2.915	0.362	-0.600	-8.9	-1.0	-4.7
C3	-1.338	0.432	0.219	-2.3	-5.1	2.5
Br4	-1.521	0.855	2.151	-0.1	-0.2	0.6
C5	-0.449	1.451	-0.465	-1.3	0.5	-1.3
C6	0.922	1.623	0.181	-0.6	-0.7	0.4
N7	1.615	0.368	0.384	0.2	0.1	0.7
C8	2.235	-0.269	-0.644	0.0	-0.1	0.4
C9	2.949	-1.549	-0.292	-0.2	-0.5	0.5
O10	2.219	0.177	-1.779	0.0	0.2	-0.6
H11	-2.995	-1.949	0.070	-19.2	12.2	-2.5
H12	-3.763	-0.877	1.274	-7.2	-4.4	-21.2
H13	-4.592	-1.252	-0.252	-73.2	-13.2	-35.4
H14	-0.878	-0.552	0.234	0.3	0.1	0.1
H15	-0.311	1.112	-1.493	0.1	0.1	0.0
H16	-0.955	2.418	-0.492	0.1	-0.3	0.0
H17	1.530	2.250	-0.468	0.0	0.1	-0.2
H18	0.826	2.109	1.149	0.1	0.1	0.1
H19	1.634	-0.037	1.301	0.0	0.2	-0.4
H20	4.013	-1.409	-0.466	0.2	0.1	-0.1
H21	2.605	-2.334	-0.961	-0.1	0.0	0.0
H22	2.794	-1.857	0.740	0.0	0.1	-0.3

Bond to hydrogen, length, relaxed length, force on H away from its neighbour:
C1–H11 1.118 1.087 -21.3
C1–H12 1.119 1.088 -21.2
C1–H13 1.001 1.087 82.4
C3–H14 1.086 1.086 0.0
C5–H15 1.091 1.091 0.0
C5–H16 1.092 1.092 -0.3
C6–H17 1.088 1.088 0.2
C6–H18 1.087 1.087 0.1
N7–H19 1.003 1.003 -0.4
C9–H20 1.087 1.087 0.2
C9–H21 1.087 1.087 0.0
C9–H22 1.088 1.088 -0.3

C=C(C)/C=C\C(=O)Cc1ccco1

Energy above the relaxed shape: 79.4 kcal/mol

atom	x (Å)	y (Å)	z (Å)	Fx (kcal/mol/Å)	Fy (kcal/mol/Å)	Fz (kcal/mol/Å)
C1	1.603	3.384	0.502	0.6	2.2	-1.7
C2	1.298	2.079	0.597	-5.7	-7.3	-0.4
C3	0.814	1.495	1.892	-0.6	0.8	0.0
C4	1.389	1.280	-0.625	4.9	15.6	10.9
C5	1.306	-0.050	-0.816	-12.7	49.2	-99.8
C6	1.058	-1.129	-0.105	164.0	-6.8	295.2
O7	1.925	-1.128	1.213	-83.3	2.7	-124.7
C8	0.353	-2.311	-0.131	-56.7	-57.0	-51.9
C9	-1.022	-1.888	-0.499	-23.9	-14.8	-6.0
C10	-2.136	-1.623	0.229	1.5	-0.3	-0.2
C11	-3.132	-1.183	-0.702	-0.2	0.3	-1.0
C12	-2.544	-1.213	-1.921	-1.7	1.3	0.6
O13	-1.256	-1.640	-1.820	1.2	-0.7	0.5
H14	1.543	4.037	1.361	0.6	-0.6	-0.1
H15	1.929	3.817	-0.434	-0.2	0.2	-0.4
H16	-0.089	0.905	1.734	0.9	-0.3	0.1
H17	1.557	0.834	2.330	0.3	-1.9	-1.2
H18	0.585	2.294	2.594	-0.2	1.0	-0.2
H19	1.490	1.875	-1.526	5.9	-1.9	0.7
H20	1.265	-0.403	-1.839	1.5	16.9	-20.4
H21	0.795	-2.862	-0.965	-8.0	-13.2	-4.4
H22	0.337	-2.962	0.739	11.2	14.4	3.8
H23	-2.234	-1.729	1.294	0.1	0.0	0.8
H24	-4.146	-0.891	-0.492	0.5	-0.1	0.0
H25	-2.886	-0.983	-2.912	0.1	0.2	-0.2

Bond to hydrogen, length, relaxed length, force on H away from its neighbour:
C1–H14 1.081 1.081 -0.5
C1–H15 1.082 1.082 0.4
C3–H16 1.090 1.090 -0.6
C3–H17 1.087 1.087 0.9
C3–H18 1.088 1.088 0.6
C4–H19 1.084 1.084 -1.1
C5–H20 1.083 1.083 13.7
C8–H21 1.093 1.093 6.8
C8–H22 1.087 1.087 -5.7
C10–H23 1.075 1.075 0.8
C11–H24 1.076 1.076 -0.5
C12–H25 1.073 1.073 0.2